## Bond strengths, computed (isolated molecules, 298.15 K, some bonds left out, ±0.02 eV)

### OCc1cc(S)no1

bond: radicals formed | bond dissociation enthalpy (eV)
C-O: hydroxyl radical ([OH]) + [CH2]c1cc(S)no1 | 3.443
C-H: O[CH]c1cc(S)no1 + hydrogen atom ([H]) | 3.617
S-H: OCc1cc([S])no1 + hydrogen atom ([H]) | 3.648
C-S: OCc1c[c]no1 + sulfanyl radical ([SH]) | 3.967
O-H: [O]Cc1cc(S)no1 + hydrogen atom ([H]) | 4.573
C-C: [CH2]O + Sc1c[c]on1 | 4.593
C-H: OCc1[c]c(S)no1 + hydrogen atom ([H]) | 5.268

### OCc1cc(S)on1

S-H: OCc1cc([S])on1 + hydrogen atom ([H]) | 3.415
C-H: O[CH]c1cc(S)on1 + hydrogen atom ([H]) | 3.606
C-S: OCc1c[c]on1 + sulfanyl radical ([SH]) | 4.035
O-H: [O]Cc1cc(S)on1 + hydrogen atom ([H]) | 4.606
C-H: OCc1[c]c(S)on1 + hydrogen atom ([H]) | 5.305